**Acidities of 3-cyanomethylpyridine (N#CCc1cccnc1), calculated (isolated molecules, 298.15 K, from a machine-learned potential, ±0.5 kcal/mol)**

| ion formed | atom | deprotonation enthalpy (kcal/mol) |
| --- | --- | --- |
| N#C[CH-]c1cccnc1 | C | 345.7 |